Conformers of CO/C(=C/CCl)C1CC1 (calculated, isolated molecules, atoms numbered as in the SMILES, hydrogens last, ±0.1 kcal/mol)

conformer	shape	ΔE (kcal/mol)
1	C1-O2-C3-C4 0°; C3-C4-C5-Cl6 109°; O2-C3-C7-C8 60°	0.00
2	C1-O2-C3-C4 -2°; C3-C4-C5-Cl6 -100°; O2-C3-C7-C8 138°	2.71
3	C1-O2-C3-C4 140°; C3-C4-C5-Cl6 -107°; O2-C3-C7-C8 -125°	3.25
4	C1-O2-C3-C4 130°; C3-C4-C5-Cl6 107°; O2-C3-C7-C8 -112°	4.21